Enthalpies of homolysis, computed (isolated molecules, 298.15 K, some bonds left out, machine-learned potential, ±1.9 kJ/mol)

OC1CCNCC1

bond  radicals formed                        enthalpy of homolysis (kJ/mol)
C-H   OC1C[CH]NCC1 + hydrogen atom ([H])     382.4
C-H   O[C]1CCNCC1 + hydrogen atom ([H])      394.0
N-H   OC1CC[N]CC1 + hydrogen atom ([H])      399.0
C-O   hydroxyl radical ([OH]) + [CH]1CCNCC1  401.3
C-H   OC1[CH]CNCC1 + hydrogen atom ([H])     422.6
O-H   [O]C1CCNCC1 + hydrogen atom ([H])      442.8

OCC1CCN(F)CC1

bond  radicals formed                             enthalpy of homolysis (kJ/mol)
F-N   OCC1CC[N]CC1 + fluorine atom ([F])          299.1
C-C   [CH2]O + FN1CC[CH]CC1                       356.5
C-O   hydroxyl radical ([OH]) + [CH2]C1CCN(F)CC1  390.8
C-H   O[CH]C1CCN(F)CC1 + hydrogen atom ([H])      394.4
C-H   OC[C]1CCN(F)CC1 + hydrogen atom ([H])       406.3
C-H   OCC1[CH]CN(F)CC1 + hydrogen atom ([H])      417.0
O-H   [O]CC1CCN(F)CC1 + hydrogen atom ([H])       434.9

OCN1CCC(O)CC1

bond  radicals formed                             enthalpy of homolysis (kJ/mol)
C-N   [CH2]O + OC1CC[N]CC1                        344.9
C-O   hydroxyl radical ([OH]) + [CH2]N1CCC(O)CC1  378.1
C-H   OCN1[CH]CC(O)CC1 + hydrogen atom ([H])      386.2
C-H   O[CH]N1CCC(O)CC1 + hydrogen atom ([H])      392.8
C-H   OCN1CC[C](O)CC1 + hydrogen atom ([H])       394.4
C-O   OCN1CC[CH]CC1 + hydroxyl radical ([OH])     401.0
C-H   OCN1C[CH]C(O)CC1 + hydrogen atom ([H])      426.3
O-H   [O]CN1CCC(O)CC1 + hydrogen atom ([H])       438.7
O-H   [O]C1CCN(CO)CC1 + hydrogen atom ([H])       442.9

OCN1CCCCC1

bond  radicals formed                          enthalpy of homolysis (kJ/mol)
C-N   [CH2]O + C1CC[N]CC1                      344.6
C-O   hydroxyl radical ([OH]) + [CH2]N1CCCCC1  377.5
C-H   OCN1[CH]CCCC1 + hydrogen atom ([H])      386.2
C-H   O[CH]N1CCCCC1 + hydrogen atom ([H])      398.5
C-H   OCN1CC[CH]CC1 + hydrogen atom ([H])      415.1
C-H   OCN1C[CH]CCC1 + hydrogen atom ([H])      419.4
O-H   [O]CN1CCCCC1 + hydrogen atom ([H])       438.3

ON1CCC(Br)CC1

bond  radicals formed                         enthalpy of homolysis (kJ/mol)
N-O   hydroxyl radical ([OH]) + BrC1CC[N]CC1  264.5
C-Br  ON1CC[CH]CC1 + bromine atom ([Br])      299.4
O-H   [O]N1CCC(Br)CC1 + hydrogen atom ([H])   312.2
C-H   ON1[CH]CC(Br)CC1 + hydrogen atom ([H])  397.4
C-H   ON1CC[C](Br)CC1 + hydrogen atom ([H])   408.0

ON1CCC(F)CC1

bond  radicals formed                        enthalpy of homolysis (kJ/mol)
N-O   hydroxyl radical ([OH]) + FC1CC[N]CC1  262.5
O-H   [O]N1CCC(F)CC1 + hydrogen atom ([H])   310.7
C-H   ON1[CH]CC(F)CC1 + hydrogen atom ([H])  397.2
C-H   ON1CC[C](F)CC1 + hydrogen atom ([H])   411.4
C-H   ON1C[CH]C(F)CC1 + hydrogen atom ([H])  421.7
C-F   ON1CC[CH]CC1 + fluorine atom ([F])     479.8

ON1CCC(S)CC1

bond  radicals formed                         enthalpy of homolysis (kJ/mol)
N-O   hydroxyl radical ([OH]) + SC1CC[N]CC1   266.2
C-S   ON1CC[CH]CC1 + sulfanyl radical ([SH])  313.5
O-H   [O]N1CCC(S)CC1 + hydrogen atom ([H])    315.1
S-H   ON1CCC([S])CC1 + hydrogen atom ([H])    368.0
C-H   ON1CC[C](S)CC1 + hydrogen atom ([H])    391.4
C-H   ON1[CH]CC(S)CC1 + hydrogen atom ([H])   398.1
C-H   ON1C[CH]C(S)CC1 + hydrogen atom ([H])   417.3

ON1CCCCC1

bond  radicals formed                       enthalpy of homolysis (kJ/mol)
N-O   hydroxyl radical ([OH]) + C1CC[N]CC1  265.8
O-H   [O]N1CCCCC1 + hydrogen atom ([H])     312.4
C-H   ON1[CH]CCCC1 + hydrogen atom ([H])    398.4
C-H   ON1CC[CH]CC1 + hydrogen atom ([H])    415.8
C-H   ON1C[CH]CCC1 + hydrogen atom ([H])    419.0